Reaction enthalpies from bond strengths (calculated, gas phase, 298.15 K, bond dissociation enthalpies in kcal/mol, from a machine-learned potential, ±0.5 kcal/mol)

C=COC(Cl)C=CCC + Br -> CCC=CBr + C=COCCl; broken C-C in C=COC(Cl)C=CCC 101.1, Br-H in Br 87.2; formed C-Br in CCC=CBr 81.3, C-H in C=COCCl 97.9; ΔH 188.3 - 179.2 = 9.1 kcal/mol

C=COC(Cl)C=CCl + N -> C=COC(N)Cl + C=CCl; broken C-C in C=COC(Cl)C=CCl 100.2, N-H in N 107.2; formed C-N in C=COC(N)Cl 91.3, C-H in C=CCl 112.2; ΔH 207.4 - 203.5 = 3.9 kcal/mol